## Torsional profiles, computed (isolated molecules, the rest relaxed at each angle, atoms numbered as in the SMILES, hydrogens last, from a machine-learned potential, ±0.1 kcal/mol)

### C=Cc1cccc(N)c1

C1-C2-C3-C4 angle (degrees)  energy (kcal/mol)
0                            0.0
30                           0.3
60                           2.1
90                           3.6
120                          2.0
150                          0.3
180                          0.0
210                          0.3
240                          2.0
270                          3.6
300                          2.1
330                          0.3

### C=C(C)C=N

C1-C2-C4-N5 angle (degrees)  energy (kcal/mol)
0                            3.6
30                           3.2
60                           4.0
90                           5.9
120                          5.1
150                          1.7
180                          0.0
210                          1.7
240                          5.1
270                          5.9
300                          4.0
330                          3.2

### C=C(C)C(=O)CC#CC

C1-C2-C4-O5 angle (degrees)  energy (kcal/mol)
0                            1.9
30                           1.9
60                           3.7
90                           5.1
120                          3.2
150                          0.9
180                          0.0
210                          0.9
240                          3.2
270                          5.1
300                          3.7
330                          1.9

### FC(F)(F)ON1C=CCC1

F1-C2-O5-N6 angle (degrees)  energy (kcal/mol)
0                            4.9
30                           2.4
60                           0.0
90                           2.1
120                          4.9
150                          2.4
180                          0.0
210                          2.4
240                          4.9
270                          2.1
300                          0.0
330                          2.4

### FC[C@@H]1CC[C@@H]([SiH3])C1

F1-C2-C3-C4 angle (degrees)  energy (kcal/mol)
0                            5.0
30                           2.7
60                           0.0
90                           2.2
120                          5.2
150                          2.4
180                          0.4
210                          2.2
240                          4.3
270                          2.0
300                          0.3
330                          2.7